## Isomers of C8H12FN5O2S, calculated (isolated molecules, 298.15 K, ±0.012 eV)

| isomer | relative enthalpy (eV) |
| --- | --- |
| CS(=O)(=O)[C@@H]1C[C@@H]2N[C@@]21CCn1nnc(F)n1 | 0.000 |
| CS(=O)(=O)[C@@H]1C[C@H]2N[C@@]12CCn1nnc(F)n1 | 0.018 |